Reaction energies, computed (gas phase, 298.15 K, ±0.6 kcal/mol)

reaction,ΔH (kcal/mol)
CCC(O)=C=O + FC(F)F ⇌ O=C=C(O)CC(F)(F)F + C,-6.8
CCC(F)(F)F + O=C=CO ⇌ O=C=C(O)CC(F)(F)F + C,-2.2
O=C=C(O)C(Cl)C(F)(F)F + Cl ⇌ O=C=C(O)CC(F)(F)F + ClCl,25.2
CSC1(Cl)CCCCCC1 + Cl ⇌ CSC1CCCCCC1 + ClCl,32.3
CS(=O)C1CCCCCC1 + O ⇌ CSC1CCCCCC1 + OO,52.7
CSC1CCCC(Cl)CC1 + Cl ⇌ CSC1CCCCCC1 + ClCl,31.9
CCCC#CCCCCl + Cl ⇌ CCCC#CCCC + ClCl,29.3
CC + CCC#CCCC ⇌ CCCC#CCCC + C,-3.1
CCCC=CCCC ⇌ CCCC#CCCC + [H][H],38.0
CCCC#CCC(C)Cl + Cl ⇌ CCCC#CCCC + ClCl,31.7
N[N+](=O)[O-] + O=C(O)O ⇌ O=C(O)N[N+](=O)[O-] + O,4.4
NCCCCCC(Cl)C=O + Cl ⇌ NCCCCCCC=O + ClCl,28.4
CN=CCCCCCCN + O ⇌ NCCCCCCC=O + CN,3.4
NCCCCCCC=NO + O ⇌ NCCCCCCC=O + NO,11.6
NCCCCCCC(=O)O + O ⇌ NCCCCCCC=O + OO,88.3
NC1CCCC1C=O + [H][H] ⇌ NC1CCCC1CO,-19.2
NC1CCC(Cl)C1CO + Cl ⇌ NC1CCCC1CO + ClCl,30.4
NC1CC(Cl)CC1CO + Cl ⇌ NC1CCCC1CO + ClCl,31.3
C=C1CCCC1N + O ⇌ NC1CCCC1CO,-9.6
CP(CCl)OC1CCSC1 + Cl ⇌ CP(C)OC1CCSC1 + ClCl,25.8
CP(C)OC1CCS(=O)C1 + O ⇌ CP(C)OC1CCSC1 + OO,51.4
CP(C)OC1CSCC1Cl + Cl ⇌ CP(C)OC1CCSC1 + ClCl,29.7
C#C + Cc1nnon1 ⇌ C#Cc1nnon1 + C,0.5
C=Cc1nnon1 ⇌ C#Cc1nnon1 + [H][H],47.6